Calculated bond dissociation enthalpy by substituent (gas phase, 298.15 K, machine-learned potential, ±2 kJ/mol)

{"substituent": "dimethylamino", "molecule": "CN(C)c1ccc(S(C)(=O)=O)[nH]1", "product": "CN(C)C1=CC=C(S(C)(=O)=O)[N]1 + [H]", "bond_dissociation_enthalpy_kj_per_mol": 328.6}
{"substituent": "amino", "molecule": "CS(=O)(=O)c1ccc(N)[nH]1", "product": "CS(=O)(=O)C1=CC=C(N)[N]1 + [H]", "bond_dissociation_enthalpy_kj_per_mol": 339.7}
{"substituent": "methoxy", "molecule": "COc1ccc(S(C)(=O)=O)[nH]1", "product": "COC1=CC=C(S(C)(=O)=O)[N]1 + [H]", "bond_dissociation_enthalpy_kj_per_mol": 353.7}
{"substituent": "acetamido", "molecule": "CC(=O)Nc1ccc(S(C)(=O)=O)[nH]1", "product": "CC(=O)NC1=CC=C(S(C)(=O)=O)[N]1 + [H]", "bond_dissociation_enthalpy_kj_per_mol": 368.5}
{"substituent": "mercapto", "molecule": "CS(=O)(=O)c1ccc(S)[nH]1", "product": "CS(=O)(=O)C1=CC=C(S)[N]1 + [H]", "bond_dissociation_enthalpy_kj_per_mol": 375.0}
{"substituent": "phenyl", "molecule": "CS(=O)(=O)c1ccc(-c2ccccc2)[nH]1", "product": "CS(=O)(=O)C1=CC=C(c2ccccc2)[N]1 + [H]", "bond_dissociation_enthalpy_kj_per_mol": 379.5}
{"substituent": "cyclopropyl", "molecule": "CS(=O)(=O)c1ccc(C2CC2)[nH]1", "product": "CS(=O)(=O)C1=CC=C(C2CC2)[N]1 + [H]", "bond_dissociation_enthalpy_kj_per_mol": 381.1}
{"substituent": "acetoxy", "molecule": "CC(=O)Oc1ccc(S(C)(=O)=O)[nH]1", "product": "CC(=O)OC1=CC=C(S(C)(=O)=O)[N]1 + [H]", "bond_dissociation_enthalpy_kj_per_mol": 382.4}
{"substituent": "chloro", "molecule": "CS(=O)(=O)c1ccc(Cl)[nH]1", "product": "CS(=O)(=O)C1=CC=C(Cl)[N]1 + [H]", "bond_dissociation_enthalpy_kj_per_mol": 387.6}
{"substituent": "bromo", "molecule": "CS(=O)(=O)c1ccc(Br)[nH]1", "product": "CS(=O)(=O)C1=CC=C(Br)[N]1 + [H]", "bond_dissociation_enthalpy_kj_per_mol": 390.3}
{"substituent": "methyl", "molecule": "Cc1ccc(S(C)(=O)=O)[nH]1", "product": "CC1=CC=C(S(C)(=O)=O)[N]1 + [H]", "bond_dissociation_enthalpy_kj_per_mol": 396.8}
{"substituent": "ethynyl", "molecule": "C#Cc1ccc(S(C)(=O)=O)[nH]1", "product": "C#CC1=CC=C(S(C)(=O)=O)[N]1 + [H]", "bond_dissociation_enthalpy_kj_per_mol": 397.0}
{"substituent": "isopropyl", "molecule": "CC(C)c1ccc(S(C)(=O)=O)[nH]1", "product": "CC(C)C1=CC=C(S(C)(=O)=O)[N]1 + [H]", "bond_dissociation_enthalpy_kj_per_mol": 397.3}
{"substituent": "tert-butyl", "molecule": "CC(C)(C)c1ccc(S(C)(=O)=O)[nH]1", "product": "CC(C)(C)C1=CC=C(S(C)(=O)=O)[N]1 + [H]", "bond_dissociation_enthalpy_kj_per_mol": 398.3}
{"substituent": "aminomethyl", "molecule": "CS(=O)(=O)c1ccc(CN)[nH]1", "product": "CS(=O)(=O)C1=CC=C(CN)[N]1 + [H]", "bond_dissociation_enthalpy_kj_per_mol": 404.3}
{"substituent": "trifluoromethyl", "molecule": "CS(=O)(=O)c1ccc(C(F)(F)F)[nH]1", "product": "CS(=O)(=O)C1=CC=C(C(F)(F)F)[N]1 + [H]", "bond_dissociation_enthalpy_kj_per_mol": 416.5}
{"substituent": "formyl", "molecule": "CS(=O)(=O)c1ccc(C=O)[nH]1", "product": "CS(=O)(=O)C1=CC=C(C=O)[N]1 + [H]", "bond_dissociation_enthalpy_kj_per_mol": 419.3}
{"substituent": "nitro", "molecule": "CS(=O)(=O)c1ccc([N+](=O)[O-])[nH]1", "product": "CS(=O)(=O)C1=CC=C([N+](=O)[O-])[N]1 + [H]", "bond_dissociation_enthalpy_kj_per_mol": 422.3}
{"substituent": "methoxycarbonyl", "molecule": "COC(=O)c1ccc(S(C)(=O)=O)[nH]1", "product": "COC(=O)C1=CC=C(S(C)(=O)=O)[N]1 + [H]", "bond_dissociation_enthalpy_kj_per_mol": 425.9}
{"substituent": "carboxy", "molecule": "CS(=O)(=O)c1ccc(C(=O)O)[nH]1", "product": "CS(=O)(=O)C1=CC=C(C(=O)O)[N]1 + [H]", "bond_dissociation_enthalpy_kj_per_mol": 427.4}